Isomers (computed, gas phase, 298.15 K)

C21H26N2S (±0.015 eV):

{"isomer": "CS[C@@H]1CNCC[C@@]1(/C=N\\c1ccccc1)[C@@H](C)c1ccccc1", "relative_enthalpy_ev": 0.265}
{"isomer": "CS[C@@H]1CNCC[C@@]1(/C=N\\c1ccccc1)[C@H](C)c1ccccc1", "relative_enthalpy_ev": 0.209}
{"isomer": "CS[C@@H]1CNCC[C@@]1(/C=N/c1ccccc1)[C@H](C)c1ccccc1", "relative_enthalpy_ev": 0.006}
{"isomer": "CS[C@@H]1CNCC[C@@]1(/C=N/c1ccccc1)[C@@H](C)c1ccccc1", "relative_enthalpy_ev": 0.000}

C2ClFN2O (±0.014 eV):

{"isomer": "Fc1nnoc1Cl", "relative_enthalpy_ev": 0.935}
{"isomer": "Fc1onnc1Cl", "relative_enthalpy_ev": 0.906}
{"isomer": "Fc1nc(Cl)no1", "relative_enthalpy_ev": 0.000}

C4H8O4S (±0.008 eV):

{"isomer": "C[S@@](=O)[C@H](O)C(=O)CO", "relative_enthalpy_ev": 0.015}
{"isomer": "C[S@@](=O)[C@@H](O)C(=O)CO", "relative_enthalpy_ev": 0.000}

C7H13NSi (±0.018 eV):

{"isomer": "C#CC/C=C/N(C)C[SiH3]", "relative_enthalpy_ev": 0.987}
{"isomer": "C=C/C=C/N[C@@H]([SiH3])C=C", "relative_enthalpy_ev": 0.000}

C5H12Si (±0.007 eV):

{"isomer": "CC/C=C(/C)[SiH3]", "relative_enthalpy_ev": 0.007}
{"isomer": "CC/C=C(\\C)[SiH3]", "relative_enthalpy_ev": 0.000}

C10H11NO3 (±0.03 eV):

{"isomer": "C=CCOCc1ccc([N+](=O)[O-])cc1", "relative_enthalpy_ev": 2.828}
{"isomer": "N#CCOCOCOc1ccccc1", "relative_enthalpy_ev": 0.509}
{"isomer": "N#Cc1ccc(COCOCO)cc1", "relative_enthalpy_ev": 0.000}

C7H12O3 (±0.009 eV):

{"isomer": "CO/C=C(/O)CCC(C)=O", "relative_enthalpy_ev": 0.071}
{"isomer": "CO/C=C(\\O)CCC(C)=O", "relative_enthalpy_ev": 0.000}

C12H13NO2 (±0.011 eV):

{"isomer": "Nc1ccc([C@@H]2CC[C@@H](C=O)C2=O)cc1", "relative_enthalpy_ev": 0.027}
{"isomer": "Nc1ccc([C@@H]2CC[C@H](C=O)C2=O)cc1", "relative_enthalpy_ev": 0.000}